Enthalpies of homolysis of C=C(C)N1C=CC=CC1, calculated (isolated molecules, 298.15 K, from a machine-learned potential, ±2 kJ/mol)

bond	radicals formed	enthalpy of homolysis (kJ/mol)
C-C	C=[C]N1C=CC=CC1 + [CH3] (methyl radical)	410.6
C-N	C=[C]C + C1=CC[N]C=C1	316.9
C-H	[CH]=C(C)N1C=CC=CC1 + [H] (hydrogen atom)	472.5
C-H	[CH2]C(=C)N1C=CC=CC1 + [H] (hydrogen atom)	379.4
C-H	C=C(C)N1[C]=CC=CC1 + [H] (hydrogen atom)	454.9
C-H	C=C(C)N1C=[C]C=CC1 + [H] (hydrogen atom)	485.7
C-H	C=C(C)N1C=C[C]=CC1 + [H] (hydrogen atom)	469.1
C-H	C=C(C)N1C=CC=[C]C1 + [H] (hydrogen atom)	470.6
C-H	C=C(C)N1[CH]C=CC=C1 + [H] (hydrogen atom)	289.8